# Isomers, computed (gas phase, 298.15 K)

## C20H24N2OS (±1 kcal/mol)

| isomer | relative enthalpy (kcal/mol) |
| --- | --- |
| O=C(N[C@@H]1CCC[C@H]2CSCC[C@@H]2C1)c1ccc2ccncc2c1 | 0.0 |
| CN[C@@H]1CS[C@@H]2CN[C@H]3C[C@]32[C@H]1COc1ccc2ccccc2c1 | 50.0 |

## C9H13NO2 (±0.2 kcal/mol)

| isomer | relative enthalpy (kcal/mol) |
| --- | --- |
| CC(=O)N/C(=C\[C@@H]1CO1)C1CC1 | 0.0 |
| CC(=O)N/C(=C/[C@@H]1CO1)C1CC1 | 1.0 |

## C16H24N5PS (±0.3 kcal/mol)

| isomer | relative enthalpy (kcal/mol) |
| --- | --- |
| C#Cc1[nH]c([C@@H](NC)n2nccn2)cc1[P@](C)[C@H](S)C(C)(C)C | 0.0 |
| C#Cc1[nH]c([C@@H](NC)n2nccn2)cc1[P@@](C)[C@H](S)C(C)(C)C | 0.0 |
| C#Cc1[nH]c([C@@H](NC)n2nccn2)cc1[P@](C)[C@@H](S)C(C)(C)C | 0.9 |
| C#Cc1[nH]c([C@@H](NC)n2nccn2)cc1[P@@](C)[C@@H](S)C(C)(C)C | 2.1 |

## C8H15NO2 (±0.2 kcal/mol)

| isomer | relative enthalpy (kcal/mol) |
| --- | --- |
| C/C=N/OC(=O)CC(C)(C)C | 0.0 |
| C/C=N\OC(=O)CC(C)(C)C | 0.8 |

## C8H7BrN4 (±0.2 kcal/mol)

| isomer | relative enthalpy (kcal/mol) |
| --- | --- |
| Brc1c[nH]cc1/C=C/n1cncn1 | 0.0 |
| Brc1c[nH]cc1/C=C\n1cncn1 | 2.1 |

## C11H16 (±0.2 kcal/mol)

| isomer | relative enthalpy (kcal/mol) |
| --- | --- |
| C=CC/C=C/C(=C)C1CCC1 | 0.0 |
| C=CC/C=C\C(=C)C1CCC1 | 3.5 |

## C8H10O2SSi (±0.2 kcal/mol)

| isomer | relative enthalpy (kcal/mol) |
| --- | --- |
| O=C([SiH3])/C=C/[C@@H](O)c1cccs1 | 0.0 |
| O=C([SiH3])/C=C\[C@@H](O)c1cccs1 | 2.2 |

## C13H16 (±0.2 kcal/mol)

| isomer | relative enthalpy (kcal/mol) |
| --- | --- |
| C(=C/C1CC1)/CCc1ccccc1 | 0.0 |
| C(=C\C1CC1)/CCc1ccccc1 | 0.8 |